Calculated tautomers (isolated molecules, 298.15 K, ±0.2 to 0.5 kcal/mol):

tautomer A,tautomer B,ΔH (A to B) (kcal/mol),ΔG (A to B) (kcal/mol)
CC(C)C=Cc1ccc(N)cc1,CC(C)CC=C1C=CC(=N)C=C1,17.4,17.9
CC=CCC(C)=O,CCC=CC(C)=O,-1.7,-1.0
CC=CCC(C)=O,C=C(O)CC=CC,11.2,11.9
CC=CCC(C)=O,C=C(O)C=CCC,8.9,9.8
CC=CCC(C)=O,CC=CC=C(C)O,5.6,6.1
CC=C[N+](=O)[O-],CC=C=[N+]([O-])O,42.4,41.6
CC=Cc1ccc(N)cc1,CCC=C1C=CC(=N)C=C1,18.4,18.7
CCC=CCC(=O)O,CCC=CC=C(O)O,20.7,20.4
CCC=CCC(C)=O,C=C(O)C=CCCC,8.5,9.2
CCC=CCC(C)=O,CCC=CC=C(C)O,5.7,6.1
CCC=CCC(C)=O,C=C(O)CC=CCC,11.2,12.0
CCC=CCC(C)=O,CCCC=CC(C)=O,-2.1,-1.9
CCC=CN,CCCC=N,-2.2,-2.1
CN(C)C=CC(N)=O,CN(C)C=CC(=N)O,11.5,12.0
CN(C)C=CN,CN(C)CC=N,0.5,0.9
COC(=O)C=CCC(=O)O,COC(=O)CC=CC(=O)O,-0.2,0.1
COC(=O)C=CCC(=O)O,COC(O)=CC=CC(=O)O,16.6,17.2
COC(=O)C=CCC(=O)O,COC(=O)C=CC=C(O)O,17.4,17.8
COC(=O)C=CCC(C)=O,COC(=O)CC=CC(C)=O,-0.3,-0.3
COC(=O)C=CCC(C)=O,C=C(O)C=CC=C(O)OC,30.8,31.8
COC(=O)C=CCC(C)=O,COC(=O)C=CC=C(C)O,3.8,4.3
COC(=O)C=CCC(C)=O,COC(O)=CC=CC(C)=O,17.4,17.9
COC(=O)C=CN,COC(O)=CC=N,17.2,18.6
COC(=O)C=CN,COC(=O)CC=N,8.5,8.1